# Isomers (calculated, gas phase, 298.15 K)

## C9H16FNO2 (±0.6 kcal/mol)

| isomer | ΔH relative to the lowest isomer listed (kcal/mol) |
| --- | --- |
| CC[C@@H]1NCC[C@](F)(C=O)[C@H]1OC | 30.7 |
| COC(=O)[C@@H]1CC[C@H](F)C[C@H]1CN | 0.0 |

## C13H19NO5S3 (±0.3 kcal/mol)

| isomer | ΔH relative to the lowest isomer listed (kcal/mol) |
| --- | --- |
| CS(=O)(=O)[C@@H]1SSC[C@@H](CCO)C[C@H]1OC(=O)c1ccc[nH]1 | 0.0 |
| CS(=O)(=O)[C@@H]1SSC[C@H](CCO)C[C@@H]1OC(=O)c1ccc[nH]1 | 3.1 |
| CS(=O)(=O)[C@@H]1SSC[C@H](CCO)C[C@H]1OC(=O)c1ccc[nH]1 | 0.6 |
| CS(=O)(=O)[C@@H]1SSC[C@@H](CCO)C[C@@H]1OC(=O)c1ccc[nH]1 | 2.0 |

## C7H12O2 (±0.4 kcal/mol)

| isomer | ΔH relative to the lowest isomer listed (kcal/mol) |
| --- | --- |
| C=CC[C@@H](C)C(=O)OC | 12.4 |
| COCCC#CCCO | 58.0 |
| C=C[C@@H](C)CC(=O)OC | 12.3 |
| C=C[C@@H](C)COC(C)=O | 9.5 |
| CC(=O)C[C@@H](C)C(C)=O | 0.0 |
| C[C@@H](CC(=O)O)C1CC1 | 7.4 |

## C11H19N (±0.2 kcal/mol)

| isomer | ΔH relative to the lowest isomer listed (kcal/mol) |
| --- | --- |
| C1C[C@@H]2C[C@@H]3CC[C@H]3C[C@@H]2CN1 | 8.6 |
| C1C[C@@H]2C[C@@H]3CC[C@@H]3C[C@@H]2CN1 | 4.9 |
| C1C[C@@H]2C[C@@H]3CC[C@@H]3C[C@H]2CN1 | 0.0 |
| C1C[C@@H]2C[C@@H]3CC[C@H]3C[C@H]2CN1 | 5.2 |

## C2H2N2O4 (±0.18 kcal/mol)

| isomer | ΔH relative to the lowest isomer listed (kcal/mol) |
| --- | --- |
| O=[N+]([O-])/C=C/[N+](=O)[O-] | 0.0 |
| O=[N+]([O-])/C=C\[N+](=O)[O-] | 5.9 |

## C11H14OS (±0.2 kcal/mol)

| isomer | ΔH relative to the lowest isomer listed (kcal/mol) |
| --- | --- |
| C/C(=C\[S@@](C)=O)Cc1ccccc1 | 0.6 |
| C/C(=C/[S@@](C)=O)Cc1ccccc1 | 0.0 |

## C10H10ClF3O (±0.7 kcal/mol)

| isomer | ΔH relative to the lowest isomer listed (kcal/mol) |
| --- | --- |
| FC(F)(F)OCCCc1ccc(Cl)cc1 | 0.0 |
| O[C@@H](CCCl)c1ccc(C(F)(F)F)cc1 | 0.2 |
| FC(F)(F)[C@@H](Cl)CCOc1ccccc1 | 9.0 |
| FC(F)(F)CC[C@@H](Cl)Oc1ccccc1 | 2.7 |

## C3H3N3O2 (±0.4 kcal/mol)

| isomer | ΔH relative to the lowest isomer listed (kcal/mol) |
| --- | --- |
| O=Cn1cnnc1O | 6.6 |
| NC(=O)c1ncon1 | 7.9 |
| O=Cc1n[nH]c(O)n1 | 2.0 |
| O/N=C/c1ncon1 | 57.6 |
| O/N=C/c1cnon1 | 81.4 |
| NC(=O)c1nnco1 | 0.0 |
| CC(=O)c1nnon1 | 54.8 |
| O/N=C/c1ncno1 | 57.1 |